Conformers (calculated, gas phase, atoms numbered as in the SMILES, hydrogens last, from a machine-learned potential, ±0.4 kJ/mol)

C=Cc1c(C(C)C)cc(N)c2nccc(C)c12

conformer: shape | relative energy (kJ/mol)
1: C1-C2-C3-C4 -85°; C3-C4-C5-C6 -130°; C8-C9-N10-H29 -29° | 0.0
2: C1-C2-C3-C4 -80°; C3-C4-C5-C6 -80°; C8-C9-N10-H29 -29° | 3.6

C=Cc1c([C@H](C)[C@@]2(P(C)C)CCN[C@@H](C#CP(C)C)N2)c[nH]c1O

1: C1-C2-C3-C4 -151°; C3-C4-C5-C6 -153°; C4-C5-C7-P8 59°; C5-C7-P8-C9 159°; N22-C23-O24-H53 -170°; C5 on C7 equatorial; P8 on C7 axial; C15 on C14 equatorial | 0.0
2: C1-C2-C3-C4 -153°; C3-C4-C5-C6 -139°; C4-C5-C7-P8 -178°; C5-C7-P8-C9 157°; N22-C23-O24-H53 -168°; C5 on C7 equatorial; P8 on C7 axial; C15 on C14 equatorial | 14.4
3: C1-C2-C3-C4 32°; C3-C4-C5-C6 -109°; C4-C5-C7-P8 -177°; C5-C7-P8-C9 48°; N22-C23-O24-H53 -165°; C5 on C7 equatorial; P8 on C7 axial; C15 on C14 equatorial | 20.1
4: C1-C2-C3-C4 152°; C3-C4-C5-C6 -102°; C4-C5-C7-P8 -167°; C5-C7-P8-C9 -82°; N22-C23-O24-H53 169°; C5 on C7 equatorial; P8 on C7 axial; C15 on C14 equatorial | 22.6
5: C1-C2-C3-C4 152°; C3-C4-C5-C6 -102°; C4-C5-C7-P8 -58°; C5-C7-P8-C9 -38°; N22-C23-O24-H53 168°; C5 on C7 equatorial; P8 on C7 axial; C15 on C14 equatorial | 24.7

C=Cc1c([C@H](C)C[C@H](C)c2ccncc2)csc1S(C)(=O)=O

1: C1-C2-C3-C4 -38°; C3-C4-C5-C6 -118°; C4-C5-C7-C8 -72°; C5-C7-C8-C9 -171°; C7-C8-C10-C11 49° | 0.0
2: C1-C2-C3-C4 -143°; C3-C4-C5-C6 -163°; C4-C5-C7-C8 -168°; C5-C7-C8-C9 -177°; C7-C8-C10-C11 -114° | 1.5
3: C1-C2-C3-C4 42°; C3-C4-C5-C6 -113°; C4-C5-C7-C8 -57°; C5-C7-C8-C9 -61°; C7-C8-C10-C11 64° | 3.8
4: C1-C2-C3-C4 -53°; C3-C4-C5-C6 -86°; C4-C5-C7-C8 -64°; C5-C7-C8-C9 -73°; C7-C8-C10-C11 65° | 9.3
5: C1-C2-C3-C4 -137°; C3-C4-C5-C6 -125°; C4-C5-C7-C8 -56°; C5-C7-C8-C9 -154°; C7-C8-C10-C11 -122° | 13.1

C=Cc1c([C@](F)(C#N)[C@H](O)OC)csc1C

1: C1-C2-C3-C4 -142°; C3-C4-C5-F6 -56°; C4-C5-C9-O10 -178°; C5-C9-O10-H21 -63°; C5-C9-O11-C12 -167° | 0.0
2: C1-C2-C3-C4 141°; C3-C4-C5-F6 179°; C4-C5-C9-O10 -64°; C5-C9-O10-H21 -57°; C5-C9-O11-C12 -170° | 3.9
3: C1-C2-C3-C4 -149°; C3-C4-C5-F6 -43°; C4-C5-C9-O10 62°; C5-C9-O10-H21 -59°; C5-C9-O11-C12 -168° | 5.9
4: C1-C2-C3-C4 -53°; C3-C4-C5-F6 -170°; C4-C5-C9-O10 -62°; C5-C9-O10-H21 -56°; C5-C9-O11-C12 -171° | 12.2

C=Cc1c([C@](F)(C#N)[C@@H](O)OC)csc1C

1: C1-C2-C3-C4 -143°; C3-C4-C5-F6 -46°; C4-C5-C9-O10 -67°; C5-C9-O10-H21 57°; C5-C9-O11-C12 164° | 0.0
2: C1-C2-C3-C4 145°; C3-C4-C5-F6 165°; C4-C5-C9-O10 -57°; C5-C9-O10-H21 55°; C5-C9-O11-C12 168° | 0.5
3: C1-C2-C3-C4 144°; C3-C4-C5-F6 58°; C4-C5-C9-O10 61°; C5-C9-O10-H21 64°; C5-C9-O11-C12 165° | 3.7
4: C1-C2-C3-C4 33°; C3-C4-C5-F6 -65°; C4-C5-C9-O10 60°; C5-C9-O10-H21 66°; C5-C9-O11-C12 166° | 6.1
5: C1-C2-C3-C4 134°; C3-C4-C5-F6 164°; C4-C5-C9-O10 51°; C5-C9-O10-H21 61°; C5-C9-O11-C12 165° | 7.1

C=Cc1c(C(N)=O)cc(CC(F)(F)F)nc1F

1: C1-C2-C3-C4 163°; C3-C4-C5-N6 -132°; C4-C5-N6-H21 176°; C8-C9-C10-C11 -78°; C9-C10-C11-F12 -57° | 0.0
2: C1-C2-C3-C4 151°; C3-C4-C5-N6 -43°; C4-C5-N6-H21 -4°; C8-C9-C10-C11 -83°; C9-C10-C11-F12 62° | 0.9
3: C1-C2-C3-C4 145°; C3-C4-C5-N6 -37°; C4-C5-N6-H21 -4°; C8-C9-C10-C11 78°; C9-C10-C11-F12 57° | 3.0